Computed imine formation with methylamine with CN by substituent (gas phase, 298.15 K, machine-learned potential, ±0.5 kcal/mol):

| substituent | molecule | product | reaction enthalpy (kcal/mol) |
| --- | --- | --- | --- |
| carboxy | [N-]=[N+]=CCC(=O)CC(=O)O | CN=C(CC=[N+]=[N-])CC(=O)O + O | -2.1 |
| vinyl | C=CCC(=O)CC=[N+]=[N-] | C=CCC(CC=[N+]=[N-])=NC + O | -0.8 |
| H | CC(=O)CC=[N+]=[N-] | CN=C(C)CC=[N+]=[N-] + O | -0.8 |
| dimethylamino | CN(C)CC(=O)CC=[N+]=[N-] | CN=C(CC=[N+]=[N-])CN(C)C + O | -0.3 |
| isopropyl | CC(C)CC(=O)CC=[N+]=[N-] | CN=C(CC=[N+]=[N-])CC(C)C + O | -0.2 |
| methoxycarbonyl | COC(=O)CC(=O)CC=[N+]=[N-] | CN=C(CC=[N+]=[N-])CC(=O)OC + O | 0.4 |
| methyl | CCC(=O)CC=[N+]=[N-] | CCC(CC=[N+]=[N-])=NC + O | 0.4 |